Computed effects of one substituent (gas phase, 298.15 K, ±2 kJ/mol)

**Bond dissociation enthalpy**

substituent: molecule; product; bond dissociation enthalpy (kJ/mol)
acetamido: CCc1cccc(CCNC(C)=O)c1; CCc1cccc(C[CH]NC(C)=O)c1 + [H]; 391.1
ethynyl: C#CCCc1cccc(CC)c1; C#C[CH]Cc1cccc(CC)c1 + [H]; 374.0
amino: CCc1cccc(CCN)c1; CCc1cccc(C[CH]N)c1 + [H]; 385.1
carbamoyl: CCc1cccc(CCC(N)=O)c1; CCc1cccc(C[CH]C(N)=O)c1 + [H]; 396.4
carboxy: CCc1cccc(CCC(=O)O)c1; CCc1cccc(C[CH]C(=O)O)c1 + [H]; 393.9
nitro: CCc1cccc(CC[N+](=O)[O-])c1; CCc1cccc(C[CH][N+](=O)[O-])c1 + [H]; 406.2
bromo: CCc1cccc(CCBr)c1; CCc1cccc(C[CH]Br)c1 + [H]; 415.1
fluoro: CCc1cccc(CCF)c1; CCc1cccc(C[CH]F)c1 + [H]; 417.8
methoxy: CCc1cccc(CCOC)c1; CCc1cccc(C[CH]OC)c1 + [H]; 398.4
ethyl: CCCCc1cccc(CC)c1; CC[CH]Cc1cccc(CC)c1 + [H]; 415.6
benzyl: CCc1cccc(CCCc2ccccc2)c1; CCc1cccc(C[CH]Cc2ccccc2)c1 + [H]; 414.8
methylsulfonyl: CCc1cccc(CCS(C)(=O)=O)c1; CCc1cccc(C[CH]S(C)(=O)=O)c1 + [H]; 419.8
isopropyl: CCc1cccc(CCC(C)C)c1; CCc1cccc(C[CH]C(C)C)c1 + [H]; 415.5
trifluoromethyl: CCc1cccc(CCC(F)(F)F)c1; CCc1cccc(C[CH]C(F)(F)F)c1 + [H]; 428.6
formyl: CCc1cccc(CCC=O)c1; CCc1cccc(C[CH]C=O)c1 + [H]; 378.1
chloro: CCc1cccc(CCCl)c1; CCc1cccc(C[CH]Cl)c1 + [H]; 410.6
acetoxy: CCc1cccc(CCOC(C)=O)c1; CCc1cccc(C[CH]OC(C)=O)c1 + [H]; 412.5
methylthio: CCc1cccc(CCSC)c1; CCc1cccc(C[CH]SC)c1 + [H]; 390.7
hydroxymethyl: CCc1cccc(CCCO)c1; CCc1cccc(C[CH]CO)c1 + [H]; 416.4
methyl: CCCc1cccc(CC)c1; C[CH]Cc1cccc(CC)c1 + [H]; 414.1

**Proton affinity**

substituent: molecule; product; proton affinity (kJ/mol)
H: CCC(N)C#N; CCC(N)C#[NH+]; 798.3
4-methylphenyl: CCC(N)(C#N)c1ccc(C)cc1; CCC(N)(C#[NH+])c1ccc(C)cc1; 818.8
4-aminophenyl: CCC(N)(C#N)c1ccc(N)cc1; CCC(N)(C#[NH+])c1ccc(N)cc1; 826.3
4-fluorophenyl: CCC(N)(C#N)c1ccc(F)cc1; CCC(N)(C#[NH+])c1ccc(F)cc1; 803.7
ethynyl: C#CC(N)(C#N)CC; C#CC(N)(C#[NH+])CC; 797.0
benzyl: CCC(N)(C#N)Cc1ccccc1; CCC(N)(C#[NH+])Cc1ccccc1; 822.7
isopropenyl: C=C(C)C(N)(C#N)CC; C=C(C)C(N)(C#[NH+])CC; 811.5